# Computed proton affinities (gas phase, 298.15 K, machine-learned potential, ±2 kJ/mol)

## CC(=O)ON1CCN(Cc2ccccc2)CC1

ion formed	atom	proton affinity (kJ/mol)
CC(=O)ON1CC[NH+](Cc2ccccc2)CC1	N	964.2
CC(=O)O[NH+]1CCN(Cc2ccccc2)CC1	N	944.7
CC(=[OH+])ON1CCN(Cc2ccccc2)CC1	O	891.3

## CC(=O)ON1CCN(F)CC1

ion formed	atom	proton affinity (kJ/mol)
CC(=O)O[NH+]1CCN(F)CC1	N	909.2
CC(=O)ON1CC[NH+](F)CC1	N	861.4
CC(=O)[OH+]N1CCN(F)CC1	O	754.0

## CC(=O)ON1CCN(N(C)C)CC1

ion formed	atom	proton affinity (kJ/mol)
CC(=O)ON1CC[NH+](N(C)C)CC1	N	947.7
CC(=O)O[NH+]1CCN(N(C)C)CC1	N	944.5
CC(=[OH+])ON1CCN(N(C)C)CC1	O	891.8

## CC(=O)ON1CCN(S(C)(=O)=O)CC1

ion formed	atom	proton affinity (kJ/mol)
CC(=O)O[NH+]1CCN(S(C)(=O)=O)CC1	N	919.2

## CC(=O)ON1CCNCC1

ion formed	atom	proton affinity (kJ/mol)
CC(=O)O[NH+]1CCNCC1	N	940.8
CC(=O)ON1CC[NH2+]CC1	N	930.8
CC(=[OH+])ON1CCNCC1	O	849.7

## CC(C)(C)N1CCN(Br)CC1

ion formed	atom	proton affinity (kJ/mol)
CC(C)(C)[NH+]1CCN(Br)CC1	N	965.7
CC(C)(C)N1CC[NH+](Br)CC1	N	915.2

## CC(C)(C)N1CCN(C(=O)O)CC1

ion formed	atom	proton affinity (kJ/mol)
CC(C)(C)[NH+]1CCN(C(=O)O)CC1	N	964.5
CC(C)(C)N1CCN(C(O)=[OH+])CC1	O	879.7

## CC(C)(C)N1CCN(C(F)(F)F)CC1

ion formed	atom	proton affinity (kJ/mol)
CC(C)(C)[NH+]1CCN(C(F)(F)F)CC1	N	957.4
CC(C)(C)N1CC[NH+](C(F)(F)F)CC1	N	876.5